Computed conformers of CC(=O)[C@@H]1CCCC[C@@H](C(=O)Nc2cccc3ccncc23)CS1 (gas phase, atoms numbered as in the SMILES, hydrogens last, ±0.1 kcal/mol)

{"conformer": "1", "shape": "C1-C2-C4-C5 -153°; C8-C9-C10-O11 93°; C9-C10-N12-C13 176°; C10-N12-C13-C14 13°", "relative_energy_kcal_per_mol": 0.00}
{"conformer": "2", "shape": "C1-C2-C4-C5 -153°; C8-C9-C10-O11 94°; C9-C10-N12-C13 173°; C10-N12-C13-C14 18°", "relative_energy_kcal_per_mol": 0.03}
{"conformer": "3", "shape": "C1-C2-C4-C5 173°; C8-C9-C10-O11 75°; C9-C10-N12-C13 176°; C10-N12-C13-C14 -12°", "relative_energy_kcal_per_mol": 0.61}
{"conformer": "4", "shape": "C1-C2-C4-C5 -170°; C8-C9-C10-O11 86°; C9-C10-N12-C13 173°; C10-N12-C13-C14 2°", "relative_energy_kcal_per_mol": 1.38}
{"conformer": "5", "shape": "C1-C2-C4-C5 62°; C8-C9-C10-O11 -15°; C9-C10-N12-C13 -180°; C10-N12-C13-C14 -6°", "relative_energy_kcal_per_mol": 1.60}